Bond dissociation enthalpy by substituent, computed (gas phase, 298.15 K, from a machine-learned potential, ±0.02 eV)

substituent: molecule, product, bond dissociation enthalpy (eV)
amino: CSN1CCC(N)CC1=O, CSN1CCC(N)[CH]C1=O + [H], 4.088
formyl: CSN1CCC(C=O)CC1=O, CSN1CCC(C=O)[CH]C1=O + [H], 4.080
vinyl: C=CC1CCN(SC)C(=O)C1, C=CC1[CH]C(=O)N(SC)CC1 + [H], 4.069
carboxy: CSN1CCC(C(=O)O)CC1=O, CSN1CCC(C(=O)O)[CH]C1=O + [H], 4.075
isopropyl: CSN1CCC(C(C)C)CC1=O, CSN1CCC(C(C)C)[CH]C1=O + [H], 4.052
fluoro: CSN1CCC(F)CC1=O, CSN1CCC(F)[CH]C1=O + [H], 4.168
acetoxy: CSN1CCC(OC(C)=O)CC1=O, CSN1CCC(OC(C)=O)[CH]C1=O + [H], 4.135
hydroxy: CSN1CCC(O)CC1=O, CSN1CCC(O)[CH]C1=O + [H], 4.137
mercapto: CSN1CCC(S)CC1=O, CSN1CCC(S)[CH]C1=O + [H], 4.026
methoxy: COC1CCN(SC)C(=O)C1, COC1[CH]C(=O)N(SC)CC1 + [H], 4.149
methyl: CSN1CCC(C)CC1=O, CSN1CCC(C)[CH]C1=O + [H], 4.063
acetyl: CSN1CCC(C(C)=O)CC1=O, CSN1CCC(C(C)=O)[CH]C1=O + [H], 4.056